Effects of one substituent, computed (isolated molecules, 298.15 K, machine-learned potential, ±0.02 eV):

**Bond dissociation enthalpy**

| substituent | molecule | product | bond dissociation enthalpy (eV) |
| --- | --- | --- | --- |
| trimethylsilyl | CC#C[SiH2]OC[Si](C)(C)C | CC#C[SiH2][O] + [CH2][Si](C)(C)C | 3.931 |
| acetamido | CC#C[SiH2]OCNC(C)=O | CC#C[SiH2][O] + [CH2]NC(C)=O | 4.015 |
| dimethylamino | CC#C[SiH2]OCN(C)C | CC#C[SiH2][O] + [CH2]N(C)C | 4.052 |
| oxiranyl | CC#C[SiH2]OCC1CO1 | CC#C[SiH2][O] + [CH2]C1CO1 | 4.073 |
| H | CC#C[SiH2]OC | CC#C[SiH2][O] + [CH3] | 4.096 |
| amino | CC#C[SiH2]OCN | CC#C[SiH2][O] + [CH2]N | 4.127 |
| methoxymethyl | CC#C[SiH2]OCCOC | CC#C[SiH2][O] + [CH2]COC | 4.239 |

| substituent | molecule | product | bond dissociation enthalpy (eV) |
| --- | --- | --- | --- |
| bromo | CC(S)CBr | C[C](S)CBr + [H] | 3.893 |
| methylsulfonyl | CC(S)CS(C)(=O)=O | C[C](S)CS(C)(=O)=O + [H] | 3.908 |
| dimethylamino | CC(S)CN(C)C | C[C](S)CN(C)C + [H] | 3.955 |
| methylthio | CSCC(C)S | CSC[C](C)S + [H] | 3.956 |
| nitro | CC(S)C[N+](=O)[O-] | C[C](S)C[N+](=O)[O-] + [H] | 3.989 |
| trifluoromethyl | CC(S)CC(F)(F)F | C[C](S)CC(F)(F)F + [H] | 3.991 |
| amino | CC(S)CN | C[C](S)CN + [H] | 3.996 |
| acetoxy | CC(=O)OCC(C)S | C[C](S)COC(C)=O + [H] | 3.999 |
| isopropyl | CC(C)CC(C)S | C[C](S)CC(C)C + [H] | 4.008 |
| hydroxymethyl | CC(S)CCO | C[C](S)CCO + [H] | 4.009 |
| vinyl | C=CCC(C)S | C=CC[C](C)S + [H] | 4.020 |
| cyclopropyl | CC(S)CC1CC1 | C[C](S)CC1CC1 + [H] | 4.023 |
| aminomethyl | CC(S)CCN | C[C](S)CCN + [H] | 4.026 |
| ethyl | CCCC(C)S | CCC[C](C)S + [H] | 4.027 |
| carbamoyl | CC(S)CC(N)=O | C[C](S)CC(N)=O + [H] | 4.040 |
| ethynyl | C#CCC(C)S | C#CC[C](C)S + [H] | 4.055 |
| cyano | CC(S)CC#N | C[C](S)CC#N + [H] | 4.066 |
| methoxycarbonyl | COC(=O)CC(C)S | COC(=O)C[C](C)S + [H] | 4.077 |
| carboxy | CC(S)CC(=O)O | C[C](S)CC(=O)O + [H] | 4.094 |
| hydroxy | CC(S)CO | C[C](S)CO + [H] | 4.112 |

**Deprotonation enthalpy**

| substituent | molecule | product | deprotonation enthalpy (eV) |
| --- | --- | --- | --- |
| carboxy | C=CCNC(=O)NCC(=O)O | C=CC[N-]C(=O)NCC(=O)O | 14.646 |
| methylsulfonyl | C=CCNC(=O)NCS(C)(=O)=O | C=CC[N-]C(=O)NCS(C)(=O)=O | 14.888 |
| nitro | C=CCNC(=O)NC[N+](=O)[O-] | C=CC[N-]C(=O)NC[N+](=O)[O-] | 15.026 |
| carbamoyl | C=CCNC(=O)NCC(N)=O | C=CC[N-]C(=O)NCC(N)=O | 15.074 |
| chloro | C=CCNC(=O)NCCl | C=CC[N-]C(=O)NCCl | 15.082 |
| hydroxymethyl | C=CCNC(=O)NCCO | C=CC[N-]C(=O)NCCO | 15.168 |
| formyl | C=CCNC(=O)NCC=O | C=CC[N-]C(=O)NCC=O | 15.241 |
| acetyl | C=CCNC(=O)NCC(C)=O | C=CC[N-]C(=O)NCC(C)=O | 15.248 |
| fluoro | C=CCNC(=O)NCF | C=CC[N-]C(=O)NCF | 15.261 |
| acetoxy | C=CCNC(=O)NCOC(C)=O | C=CC[N-]C(=O)NCOC(C)=O | 15.271 |
| ethynyl | C#CCNC(=O)NCC=C | C#CCNC(=O)[N-]CC=C | 15.362 |
| amino | C=CCNC(=O)NCN | C=CC[N-]C(=O)NCN | 15.386 |
| phenyl | C=CCNC(=O)NCc1ccccc1 | C=CC[N-]C(=O)NCc1ccccc1 | 15.400 |
| benzyl | C=CCNC(=O)NCCc1ccccc1 | C=CC[N-]C(=O)NCCc1ccccc1 | 15.408 |
| methoxycarbonyl | C=CCNC(=O)NCC(=O)OC | C=CC[N-]C(=O)NCC(=O)OC | 15.454 |
| aminomethyl | C=CCNC(=O)NCCN | C=CC[N-]C(=O)NCCN | 15.460 |
| isopropyl | C=CCNC(=O)NCC(C)C | C=CC[N-]C(=O)NCC(C)C | 15.512 |
| ethyl | C=CCNC(=O)NCCC | C=CC[N-]C(=O)NCCC | 15.533 |
| cyclopropyl | C=CCNC(=O)NCC1CC1 | C=CC[N-]C(=O)NCC1CC1 | 15.540 |
| dimethylamino | C=CCNC(=O)NCN(C)C | C=CC[N-]C(=O)NCN(C)C | 15.579 |